# Computed enthalpies of homolysis (isolated molecules, 298.15 K, some bonds left out, ±2 kJ/mol)

## CSc1nn[nH]n1

bond	radicals formed	enthalpy of homolysis (kJ/mol)
C-S	methyl radical, [CH3] + [S]c1nn[nH]n1	305
C-S	C[S] + [c]1nn[nH]n1	398
C-H	[CH2]Sc1nn[nH]n1 + hydrogen atom, [H]	401
N-H	CSC1=N[N]N=N1 + hydrogen atom, [H]	414

## CC(=O)NCNC(=O)CC=O

bond	radicals formed	enthalpy of homolysis (kJ/mol)
C-C	methyl radical, [CH3] + O=[C]NCNC(=O)CC=O	372
C-N	acetyl radical, C[C]=O + [NH]CNC(=O)CC=O	413
C-N	CC([NH])=O + [CH2]NC(=O)CC=O	386
C-N	[CH2]NC(C)=O + [NH]C(=O)CC=O	398
C-N	CC(=O)NC[NH] + O=[C]CC=O	422
C-C	CC(=O)NCN[C]=O + [CH2]C=O	339
C-C	[CH2]C(=O)NCNC(C)=O + formyl radical, [CH]=O	331
C-H	[CH2]C(=O)NCNC(=O)CC=O + hydrogen atom, [H]	412
N-H	CC(=O)[N]CNC(=O)CC=O + hydrogen atom, [H]	461
C-H	CC(=O)N[CH]NC(=O)CC=O + hydrogen atom, [H]	388
N-H	CC(=O)NC[N]C(=O)CC=O + hydrogen atom, [H]	464
C-H	CC(=O)NCNC(=O)[CH]C=O + hydrogen atom, [H]	377
C-H	CC(=O)NCNC(=O)C[C]=O + hydrogen atom, [H]	376

## C=CCC=CC(=O)CCl

bond	radicals formed	enthalpy of homolysis (kJ/mol)
C-C	vinyl radical, [CH]=C + [CH2]C=CC(=O)CCl	346
C-C	allyl radical, [CH2]C=C + [CH]=CC(=O)CCl	367
C-C	[CH]=CCC=C + O=[C]CCl	406
C-C	C=CCC=C[C]=O + [CH2]Cl	331
C-Cl	[CH2]C(=O)C=CCC=C + chlorine atom, [Cl]	320
C-H	[CH]=CCC=CC(=O)CCl + hydrogen atom, [H]	466
C-H	C=[C]CC=CC(=O)CCl + hydrogen atom, [H]	454
C-H	C=C[CH]C=CC(=O)CCl + hydrogen atom, [H]	305
C-H	C=CC[C]=CC(=O)CCl + hydrogen atom, [H]	453
C-H	C=CCC=[C]C(=O)CCl + hydrogen atom, [H]	456
C-H	C=CCC=CC(=O)[CH]Cl + hydrogen atom, [H]	374

## Fc1nc(Cl)cs1

bond	radicals formed	enthalpy of homolysis (kJ/mol)
C-F	fluorine atom, [F] + Clc1cs[c]n1	515
C-Cl	Fc1n[c]cs1 + chlorine atom, [Cl]	405
C-H	Fc1nc(Cl)[c]s1 + hydrogen atom, [H]	503

## Fc1ccc2nc(Cl)[nH]c2c1

bond	radicals formed	enthalpy of homolysis (kJ/mol)
C-F	fluorine atom, [F] + Clc1nc2cc[c]cc2[nH]1	528
C-Cl	Fc1ccc2n[c][nH]c2c1 + chlorine atom, [Cl]	413
C-H	Fc1[c]cc2nc(Cl)[nH]c2c1 + hydrogen atom, [H]	484
C-H	Fc1c[c]c2nc(Cl)[nH]c2c1 + hydrogen atom, [H]	482
N-H	Fc1ccc2c(c1)[N]C(Cl)=N2 + hydrogen atom, [H]	403
C-H	Fc1[c]c2[nH]c(Cl)nc2cc1 + hydrogen atom, [H]	487

## COc1cc(Br)cc(-c2ccccc2)c1

bond	radicals formed	enthalpy of homolysis (kJ/mol)
C-O	methyl radical, [CH3] + [O]c1cc(Br)cc(-c2ccccc2)c1	277
C-O	methoxy radical, C[O] + Brc1c[c]cc(-c2ccccc2)c1	427
C-Br	COc1c[c]cc(-c2ccccc2)c1 + bromine atom, [Br]	344
C-C	COc1c[c]cc(Br)c1 + phenyl radical, [c]1ccccc1	494
C-H	[CH2]Oc1cc(Br)cc(-c2ccccc2)c1 + hydrogen atom, [H]	410
C-H	COc1[c]c(Br)cc(-c2ccccc2)c1 + hydrogen atom, [H]	478
C-H	COc1cc(Br)[c]c(-c2ccccc2)c1 + hydrogen atom, [H]	480
C-H	COc1cc(Br)cc(-c2[c]cccc2)c1 + hydrogen atom, [H]	471
C-H	COc1cc(Br)cc(-c2c[c]ccc2)c1 + hydrogen atom, [H]	471
C-H	COc1cc(Br)cc(-c2cc[c]cc2)c1 + hydrogen atom, [H]	473
C-H	COc1[c]c(-c2ccccc2)cc(Br)c1 + hydrogen atom, [H]	474

## CCc1ccc(Br)nc1

bond	radicals formed	enthalpy of homolysis (kJ/mol)
C-C	methyl radical, [CH3] + [CH2]c1ccc(Br)nc1	326
C-C	ethyl radical, [CH2]C + Brc1cc[c]cn1	435
C-Br	CCc1cc[c]nc1 + bromine atom, [Br]	326
C-H	[CH2]Cc1ccc(Br)nc1 + hydrogen atom, [H]	425
C-H	C[CH]c1ccc(Br)nc1 + hydrogen atom, [H]	366
C-H	CCc1[c]cc(Br)nc1 + hydrogen atom, [H]	469
C-H	CCc1c[c]c(Br)nc1 + hydrogen atom, [H]	477
C-H	CCc1[c]nc(Br)cc1 + hydrogen atom, [H]	452

## O=C(NC1CCCNC1)C12CCc3nccnc3CC1CCCN2

bond	radicals formed	enthalpy of homolysis (kJ/mol)
C-N	O=[C]C12CCc3nccnc3CC1CCCN2 + [NH]C1CCCNC1	419
C-N	[NH]C(=O)C12CCc3nccnc3CC1CCCN2 + [CH]1CCCNC1	419
C-C	O=[C]NC1CCCNC1 + c1cnc2c(n1)CC[C]1NCCCC1C2	325
N-H	O=C([N]C1CCCNC1)C12CCc3nccnc3CC1CCCN2 + hydrogen atom, [H]	452
C-H	O=C(N[C]1CCCNC1)C12CCc3nccnc3CC1CCCN2 + hydrogen atom, [H]	412
C-H	O=C(NC1[CH]CCNC1)C12CCc3nccnc3CC1CCCN2 + hydrogen atom, [H]	435
C-H	O=C(NC1C[CH]CNC1)C12CCc3nccnc3CC1CCCN2 + hydrogen atom, [H]	418
N-H	O=C(NC1CCC[N]C1)C12CCc3nccnc3CC1CCCN2 + hydrogen atom, [H]	412
C-H	O=C(NC1[CH]NCCC1)C12CCc3nccnc3CC1CCCN2 + hydrogen atom, [H]	399
C-H	O=C(NC1CCCNC1)C12[CH]Cc3nccnc3CC1CCCN2 + hydrogen atom, [H]	427
C-H	O=C(NC1CCCNC1)C12C[CH]c3nccnc3CC1CCCN2 + hydrogen atom, [H]	401
C-H	O=C(NC1CCCNC1)C12CCc3n[c]cnc3CC1CCCN2 + hydrogen atom, [H]	464
C-H	O=C(NC1CCCNC1)C12CCc3nc[c]nc3CC1CCCN2 + hydrogen atom, [H]	465
C-H	O=C(NC1CCCNC1)C12CCc3nccnc3C[C]1CCCN2 + hydrogen atom, [H]	409
C-H	O=C(NC1CCCNC1)C12CCc3nccnc3CC1[CH]CCN2 + hydrogen atom, [H]	424
C-H	O=C(NC1CCCNC1)C12CCc3nccnc3CC1C[CH]CN2 + hydrogen atom, [H]	425
C-H	O=C(NC1CCCNC1)C12CCc3nccnc3CC1CC[CH]N2 + hydrogen atom, [H]	400
N-H	O=C(NC1CCCNC1)C12CCc3nccnc3CC1CCC[N]2 + hydrogen atom, [H]	416